## Reaction energies (calculated, isolated molecules, 298.15 K, ±1.8 to 5 kJ/mol)

reaction                                                                                 type                                                               ΔH (kJ/mol)  ΔG (kJ/mol)
COc1cncnc1C(O)(C#N)Cc1ccccc1 ⇌ COc1cncnc1C(=O)Cc1ccccc1 + C#N                            reverse of the addition of hydrogen cyanide to the carbonyl group  60.9         11.6
CC1CCCC(c2cccc([N+](=O)[O-])c2)O1 + O ⇌ CC1CCCC(c2ccccc2)O1 + O[N+](=O)[O-]              reverse of the nitration of the aromatic ring with nitric acid     131.3        124.4
CC + CC(C)(C)CCCC1CC1 ⇌ CC(CCC(C)(C)C)C1CC1 + C                                          reverse of the exchange of groups with methane                     -17.3        -12.0
COC1CC(C)CO1 + NC=O ⇌ COC1CC(C(N)=O)CO1 + C                                              reverse of the exchange of groups with methane                     -40.6        -28.1
OB(O)n1ncc(Br)c1Cl + Cl ⇌ OB(O)n1cc(Br)cn1 + ClCl                                        reverse of the chlorination of the aromatic ring                   97.0         94.4
NC=C=O + 2 O ⇌ O=C=C[N+](=O)[O-] + 3 [H][H]                                              reverse of the reduction of the nitro group with hydrogen          433.7        421.8
CC=NCN + CSC ⇌ CSCC=NCN + C                                                              reverse of the exchange of groups with methane                     -15.3        -8.2
C#Cc1ccnc(C(O)C#N)n1 ⇌ C#Cc1ccnc(C=O)n1 + C#N                                            reverse of the addition of hydrogen cyanide to the carbonyl group  67.9         20.4
Clc1cccc(OCc2ccoc2)c1 + Cl ⇌ c1ccc(OCc2ccoc2)cc1 + ClCl                                  reverse of the chlorination of the aromatic ring                   123.7        121.3
C=CCSC=Cc1sccc1[N+](=O)[O-] + O ⇌ C=CCSC=Cc1cccs1 + O[N+](=O)[O-]                        reverse of the nitration of the aromatic ring with nitric acid     118.3        113.1
CCSCC1CC1 + COC=O ⇌ COC(=O)CSCC1CC1 + C                                                  reverse of the exchange of groups with methane                     -34.3        -25.5
CNc1nccc(S(N)(=O)=O)n1 + Cc1ccnc2c1CCCCCC2 ⇌ NS(=O)(=O)c1ccnc(NCc2ccnc3c2CCCCCC3)n1 + C  reverse of the exchange of groups with methane                     -20.1        0.7